# Reaction energies, computed (isolated molecules, 298.15 K, ±0.6 kcal/mol)

reaction: type | heat of reaction (kcal/mol) | Gibbs energy of reaction (kcal/mol)
COOC(=O)CC#N + ClCl (chlorine) -> COOC(=O)C(Cl)C#N + Cl (hydrogen chloride): chlorination of a saturated carbon | -18.9 | -18.8
COOC(=O)CC(C)C + ClCl (chlorine) -> CC(C)CC(=O)OOCCl + Cl (hydrogen chloride): chlorination of a saturated carbon | -29.8 | -29.0
COOC(=O)CC(F)F + C (methane) -> CCC(F)F + COOC=O: exchange of groups with methane | 7.2 | 5.2
COOC(=O)CC=O + ClCl (chlorine) -> O=CCC(=O)OOCCl + Cl (hydrogen chloride): chlorination of a saturated carbon | -29.1 | -28.3
COOC(=O)CCCO -> C=CCC(=O)OOC + O (water): loss of water | 10.8 | -0.9
COOC(=O)CCN + [H][H] (hydrogen) -> CO (methanol) + NCCC(=O)O: reduction of the peroxide with hydrogen | -73.7 | -77.3